**Geometry (calculated, gas phase, Å, at the energy minimum)**

18
C5H9FO3
C -0.5719 -0.7201 1.7024
H 0.5180 0.1063 -2.5982
H -1.2620 -1.1648 -0.7282
C 0.3675 0.7556 -0.0593
C -1.7194 -0.2880 -0.2596
C 1.4113 -0.0404 -1.9908
O -1.8464 -0.4959 1.1167
F 1.5452 0.3194 1.9647
H 2.0486 0.8434 -2.0693
O 1.0755 -0.2898 -0.6358
H 1.9553 -0.9102 -2.3440
H -0.7232 -0.8649 2.7679
H -0.1629 1.3777 1.9102
H 0.8404 1.7155 -0.2812
O -0.9530 0.8607 -0.5574
H -2.7125 -0.1018 -0.6514
H -0.0938 -1.6055 1.2752
C 0.2836 0.5029 1.4382
SMILES: CO[C@H]1OCOC[C@H]1F

29
C8H10FN3O6S
O 0.1175 2.6678 -0.1328
N -0.9867 -1.0857 1.7970
C 2.3583 -1.5136 0.4881
O -1.4822 2.2385 -1.6376
C 0.2115 -1.0582 -0.3873
C -0.7862 1.9861 -0.5206
H 1.4503 -1.5489 -2.6470
H -2.9900 0.7315 -0.9210
H 1.1686 0.0935 -3.2703
O -1.7020 -1.9624 1.3242
C 0.6381 1.4223 2.5628
O -0.8373 -0.8602 2.9754
N 0.5028 2.1741 3.4294
C 0.9357 0.4942 1.4757
H -1.1120 3.0520 -2.0043
H -0.2125 -0.9896 -2.9701
O 0.6979 -0.1414 -1.3179
N -2.3217 0.1047 -0.5016
H -2.7740 -0.6345 0.0172
C 0.7798 -0.6905 -2.6293
O 1.1529 -2.0313 -0.0388
F -1.9241 1.3952 1.4011
H 2.8008 -0.7956 -0.2024
H 1.4420 1.0661 0.7010
C -0.2677 -0.1831 0.7967
H -0.6349 -1.6128 -0.7821
S 2.1158 -0.7520 2.0994
C -1.3672 0.7906 0.2636
H 3.0265 -2.3568 0.6312
SMILES: CO[C@H]1OCS[C@H](C#N)[C@@]1([N+](=O)[O-])[C@@](N)(F)C(=O)O

29
C8H10FN3O6S
C 0.4884 1.9246 -1.6287
O 0.9298 0.5769 -1.6897
S 0.5315 2.5761 0.0500
N -3.0281 1.8373 0.2771
H 3.1809 -0.2171 1.2216
H -0.7613 -0.4287 -3.6174
F 1.3341 -1.9720 0.7412
C -0.0890 -0.1358 0.4131
O -1.6285 -0.8375 2.0235
H 0.3917 -1.3208 -1.3395
C -1.4724 -0.7893 -2.8734
N 2.3424 0.1245 0.7775
C -1.9273 1.5674 0.5050
O -1.2679 -0.1436 -1.6225
C 0.0008 -0.3287 -1.1184
O 0.9903 -1.8136 3.1934
H 1.1914 2.5147 -2.2085
C -0.5190 1.2969 0.8094
C 1.2171 -0.6271 1.1217
O 1.0347 0.4286 3.2828
H 2.4546 0.2379 -0.2185
N -1.1553 -1.1101 0.9302
H -2.4829 -0.5459 -3.1821
O -1.4134 -2.0908 0.2669
H 0.8575 -1.6875 4.1427
H -0.3769 1.4178 1.8819
C 1.0623 -0.5965 2.6595
H -0.5131 2.0112 -2.0443
H -1.3723 -1.8688 -2.7546
SMILES: CO[C@H]1OCS[C@@H](C#N)[C@]1([N+](=O)[O-])[C@](N)(F)C(=O)O

29
C8H10FN3O6S
H 1.9414 1.5105 1.4698
O -0.4193 -2.1370 1.0763
O 1.1764 0.8236 -1.2169
N -3.0997 -0.1605 -2.0261
H 1.4049 -0.7956 -0.0785
C 0.8956 -1.9717 -2.2088
C 0.5853 -0.3014 -0.6002
O -2.3657 -1.1812 1.0861
H 0.6967 -1.4662 3.9779
C 0.8743 -0.3007 2.5463
O 2.0166 -0.5850 2.3038
H 0.7396 2.4371 0.7894
H -2.2647 1.3351 0.5980
S -0.9078 2.4829 -0.9775
C -0.5104 0.1039 0.4159
O -0.0243 -1.1327 -1.5194
H 1.6449 -1.3785 -2.7330
C -1.6130 0.9911 -0.2016
F -0.9958 1.1629 2.4496
H 0.8689 2.3242 -2.5299
O 0.1517 -0.7984 3.5402
N -1.1683 -1.1920 0.8863
C 0.1031 0.7520 1.7209
H 1.3834 -2.6466 -1.5041
H -0.2590 0.9488 -2.7031
C 0.2819 1.5811 -1.9995
N 0.9894 1.8349 1.5589
H 0.3131 -2.5434 -2.9226
C -2.4395 0.3028 -1.1980
SMILES: CO[C@H]1OCS[C@@H](C#N)[C@]1([N+](=O)[O-])[C@@](N)(F)C(=O)O

25
C7H13BrFNO2
H 0.2516 1.4052 2.0776
C -0.8088 -0.2475 -1.4523
H -1.7868 -2.1422 -1.3071
O 1.0022 -2.2394 0.3476
H -1.4706 1.7548 0.3065
H 1.4384 -1.3562 2.1737
H -0.3457 0.0627 -2.3831
Br 0.3043 -2.7095 -2.4673
N -0.1125 0.2953 -0.3343
H -0.9576 -2.5109 0.8686
H 1.5030 1.9792 0.9670
C 0.4482 2.0570 1.2304
H 0.2359 3.0835 1.5261
H 2.4753 -2.7012 1.6434
C -0.4126 1.6771 0.0392
H -0.7935 2.3690 -1.9890
H -0.2427 3.6090 -0.8684
F -2.1495 0.1523 -1.5100
C 1.4565 -2.3308 1.6871
H 0.9088 2.4238 -1.4906
C -0.1193 2.5672 -1.1578
C -0.3199 -1.8558 0.2684
H 0.8383 -3.0304 2.2566
C -0.7809 -1.7542 -1.1956
O -0.5621 -0.5580 0.7633
SMILES: CO[C@H]1ON(C(C)C)[C@H](F)[C@H]1Br

25
C7H13BrFNO2
H 0.7166 3.8802 -1.5595
H 1.3492 -1.8711 -0.6580
O -0.2757 0.6716 0.2810
O 1.2482 2.1182 -0.7393
H -2.7743 -0.7386 -1.1328
H -1.3144 -2.7860 1.6238
H 1.0438 1.7900 1.2753
C 0.3847 3.2423 -0.7476
H -0.9337 -2.3394 -0.8039
C -0.6510 -1.9855 1.2995
F 1.5987 -0.5125 -2.0780
C 0.9998 1.2652 0.3163
H -3.1584 -1.8698 0.1763
H -2.6491 -0.2206 0.5521
H -0.6482 2.9393 -0.9136
C -2.5015 -1.0565 -0.1291
N -0.2050 -0.4581 -0.6565
C 1.1873 -0.8041 -0.8019
H 0.3676 -2.3744 1.3234
Br 3.7509 0.4111 -0.1554
H 0.4553 3.7887 0.1972
C 1.9098 0.0536 0.2282
C -1.0549 -1.5173 -0.0944
H -0.7300 -1.1666 2.0120
H 1.8840 -0.4595 1.1850
SMILES: CO[C@H]1ON(C(C)C)[C@@H](F)[C@H]1Br